**Computed electron affinities of radicals (gas phase, 298.15 K, machine-learned potential, ±3 kJ/mol)**

radical	anion	electron affinity (kJ/mol)
CCC[N]S(=O)(=O)CCc1ccccc1	CCC[N-]S(=O)(=O)CCc1ccccc1	288
CCCNS(=O)(=O)[CH]Cc1ccccc1	CCCNS(=O)(=O)[CH-]Cc1ccccc1	199